## Calculated reaction energies (gas phase, 298.15 K, machine-learned potential, ±3 kJ/mol)

reaction,reaction enthalpy (kJ/mol)
O=[N+]([O-])C1CCNC1 + ClCl → O=[N+]([O-])C1CCNC1Cl + Cl,-144.1
O=[N+]([O-])C1CCNC1 + ClCl → O=[N+]([O-])C1CNCC1Cl + Cl,-122.8
O=[N+]([O-])N1CCC(F)C1 + ClCl → O=[N+]([O-])N1CCC(F)(Cl)C1 + Cl,-124.4
O=[N+]([O-])N1CCC(F)C1 + ClCl → O=[N+]([O-])N1CC(F)CC1Cl + Cl,-117.4
O=[N+]([O-])N1CCC(O)C1 → O=[N+]([O-])N1C=CCC1 + O,38.4
O=[N+]([O-])N1CCC(O)C1 → O=C1CCN([N+](=O)[O-])C1 + [H][H],67.1
O=[N+]([O-])N1CCC(S)C1 + ClCl → O=[N+]([O-])N1CCC(S)(Cl)C1 + Cl,-118.8
O=[N+]([O-])N1CCC(S)C1 + ClCl → O=[N+]([O-])N1CCC(S)C1Cl + Cl,-128.2